# Reaction energies, calculated (isolated molecules, 298.15 K, ±4 kJ/mol)

reaction: type; reaction enthalpy (kJ/mol)
COC(=O)c1cc(NC(C)=O)cc(OC(C)=O)c1 + O[N+](=O)[O-] -> COC(=O)c1cc(NC(C)=O)c([N+](=O)[O-])c(OC(C)=O)c1 + O: nitration of the aromatic ring with nitric acid; -104
COC(=O)c1cc(NC(C)=O)cc(OC(C)=O)c1 + ClCl -> CC(=O)Nc1cc(OC(C)=O)cc(C(=O)OCCl)c1 + Cl: chlorination of a saturated carbon; -112
COC(=O)c1cc(NC(C)=O)cc(OC(C)=O)c1 + O -> CC(=O)O + COC(=O)c1cc(N)cc(OC(C)=O)c1: hydrolysis of the C(=O)-N bond; 5
COC(=O)c1cc(NC(C)=O)cc(OC(C)=O)c1 + C -> CC + COC(=O)c1cc(NC=O)cc(OC(C)=O)c1: exchange of groups with methane; 37
COC(=O)c1cc(NC(C)=O)cc(OC(C)=O)c1 + C -> CC(=O)Nc1cc(C)cc(OC(C)=O)c1 + COC=O: exchange of groups with methane; 41
COC(=O)c1cc(NC(C)=O)cc(OC(C)=O)c1 + O -> CC(=O)O + COC(=O)c1cc(O)cc(NC(C)=O)c1: hydrolysis of the C(=O)-O bond; -13
COC(=O)c1cc(NC(C)=O)cc(OC(C)=O)c1 + O -> CC(=O)Nc1cc(OC(C)=O)cc(C(=O)O)c1 + CO: hydrolysis of the C(=O)-O bond; 21
COC(=O)c1cc(NC(C)=O)cc(OC(C)=O)c1 + ClCl -> COC(=O)c1cc(NC(C)=O)cc(OC(C)=O)c1Cl + Cl: chlorination of the aromatic ring; -96
COC(=O)c1cc(NC(C)=O)cc(S(C)(=O)=O)c1 + ClCl -> COC(=O)c1cc(NC(C)=O)cc(S(=O)(=O)CCl)c1 + Cl: chlorination of a saturated carbon; -95
COC(=O)c1cc(NC(C)=O)cc(S(C)(=O)=O)c1 + O -> CC(=O)Nc1cc(C(=O)O)cc(S(C)(=O)=O)c1 + CO: hydrolysis of the C(=O)-O bond; 22
COC(=O)c1cc(NC(C)=O)cc(S(C)(=O)=O)c1 + O[N+](=O)[O-] -> COC(=O)c1cc(NC(C)=O)c([N+](=O)[O-])c(S(C)(=O)=O)c1 + O: nitration of the aromatic ring with nitric acid; -91
COC(=O)c1cc(NC(C)=O)cc(S(C)(=O)=O)c1 + ClCl -> COC(=O)c1cc(NC(C)=O)cc(S(C)(=O)=O)c1Cl + Cl: chlorination of the aromatic ring; -84
COC(=O)c1cc(NC(C)=O)cc(S(C)(=O)=O)c1 + O -> CC(=O)O + COC(=O)c1cc(N)cc(S(C)(=O)=O)c1: hydrolysis of the C(=O)-N bond; 2
COC(=O)c1cc(NC(C)=O)cc(S(C)(=O)=O)c1 + C -> CC + COC(=O)c1cc(NC=O)cc(S(C)(=O)=O)c1: exchange of groups with methane; 38
COC(=O)c1cc(NC(C)=O)cc(S(C)(=O)=O)c1 + O[N+](=O)[O-] -> COC(=O)c1cc(S(C)(=O)=O)cc(NC(C)=O)c1[N+](=O)[O-] + O: nitration of the aromatic ring with nitric acid; -93
COC(=O)c1cc(NC(C)=O)cc(S(C)(=O)=O)c1 + ClCl -> COC(=O)c1cc(NC(=O)CCl)cc(S(C)(=O)=O)c1 + Cl: chlorination of a saturated carbon; -111
COC(=O)c1cc(NC(C)=O)cc([N+](=O)[O-])c1 + ClCl -> COC(=O)c1cc(NC(C)=O)c(Cl)c([N+](=O)[O-])c1 + Cl: chlorination of the aromatic ring; -95
COC(=O)c1cc(NC(C)=O)cc([N+](=O)[O-])c1 + C -> CC + COC(=O)c1cc(NC=O)cc([N+](=O)[O-])c1: exchange of groups with methane; 38
COC(=O)c1cc(NC(C)=O)cc([N+](=O)[O-])c1 + O[N+](=O)[O-] -> COC(=O)c1cc([N+](=O)[O-])cc(NC(C)=O)c1[N+](=O)[O-] + O: nitration of the aromatic ring with nitric acid; -89
COC(=O)c1cc(NC(C)=O)cc([N+](=O)[O-])c1 + O -> CC(=O)Nc1cc(C(=O)O)cc([N+](=O)[O-])c1 + CO: hydrolysis of the C(=O)-O bond; 23
COC(=O)c1cc(NC(C)=O)cc([N+](=O)[O-])c1 + O[N+](=O)[O-] -> COC(=O)c1cc(NC(C)=O)c([N+](=O)[O-])c([N+](=O)[O-])c1 + O: nitration of the aromatic ring with nitric acid; -79
COC(=O)c1cc(NC(C)=O)cc([N+](=O)[O-])c1 + 3 [H][H] -> COC(=O)c1cc(N)cc(NC(C)=O)c1 + 2 O: reduction of the nitro group with hydrogen; -467
COC(=O)c1cc(NC(C)=O)cc([N+](=O)[O-])c1 + ClCl -> COC(=O)c1cc(NC(C)=O)cc([N+](=O)[O-])c1Cl + Cl: chlorination of the aromatic ring; -70
COC(=O)c1cc(NC(C)=O)cc([N+](=O)[O-])c1 + ClCl -> COC(=O)c1cc(NC(=O)CCl)cc([N+](=O)[O-])c1 + Cl: chlorination of a saturated carbon; -111
COC(=O)c1cc(OC)cc(SC)c1 + C -> COC=O + COc1cc(C)cc(SC)c1: exchange of groups with methane; 42
COC(=O)c1cc(OC)cc(SC)c1 + ClCl -> COC(=O)c1cc(SC)cc(OC)c1Cl + Cl: chlorination of the aromatic ring; -91
COC(=O)c1cc(OC)cc(SC)c1 + OO -> COC(=O)c1cc(OC)cc(S(C)=O)c1 + O: oxidation of the sulfur atom with hydrogen peroxide; -212
COC(=O)c1cc(OC)cc(SC)c1 + O[N+](=O)[O-] -> COC(=O)c1cc(SC)cc(OC)c1[N+](=O)[O-] + O: nitration of the aromatic ring with nitric acid; -88
COC(=O)c1cc(OC)cc(SC)c1 + ClCl -> COC(=O)c1cc(OC)cc(SC)c1Cl + Cl: chlorination of the aromatic ring; -95
COC(=O)c1cc(OC)cc(SC)c1 + O -> CO + COc1cc(SC)cc(C(=O)O)c1: hydrolysis of the C(=O)-O bond; 22
COC(=O)c1cc(OC)cc(SC)c1 + ClCl -> COc1cc(SC)cc(C(=O)OCCl)c1 + Cl: chlorination of a saturated carbon; -112
COC(=O)c1cc(OC)cc(SC)c1 + ClCl -> COC(=O)c1cc(OCCl)cc(SC)c1 + Cl: chlorination of a saturated carbon; -124
COC(=O)c1cc(S)cc(C(=O)O)c1 + CO -> COC(=O)c1cc(S)cc(C(=O)OC)c1 + O: esterification with methanol; -22
COC(=O)c1cc(S)cc(C(=O)O)c1 + ClCl -> O=C(O)c1cc(S)cc(C(=O)OCCl)c1 + Cl: chlorination of a saturated carbon; -116
COC(=O)c1cc(S)cc(C(=O)O)c1 -> COC(=O)c1cccc(S)c1 + O=C=O: loss of carbon dioxide; -20
COC(=O)c1cc(S)cc(C(=O)O)c1 + O[N+](=O)[O-] -> COC(=O)c1cc(S)c([N+](=O)[O-])c(C(=O)O)c1 + O: nitration of the aromatic ring with nitric acid; -85
COC(=O)c1cc(S)cc(C(=O)O)c1 + ClCl -> COC(=O)c1cc(C(=O)O)cc(S)c1Cl + Cl: chlorination of the aromatic ring; -97
COC(=O)c1cc(S)cc(C(=O)O)c1 + C -> COC=O + Cc1cc(S)cc(C(=O)O)c1: exchange of groups with methane; 37
COC(=O)c1cc(S)cc(C(=O)O)c1 + C -> COC(=O)c1cc(C)cc(S)c1 + O=CO: exchange of groups with methane; 37
COC(=O)c1cc(S)cc(C(=O)O)c1 + CN -> CNC(=O)c1cc(S)cc(C(=O)OC)c1 + O: condensation of the acid with methylamine; -28
COC(=O)c1cc(S)cc(NC(C)=O)c1 + O[N+](=O)[O-] -> COC(=O)c1cc(NC(C)=O)cc(S)c1[N+](=O)[O-] + O: nitration of the aromatic ring with nitric acid; -93
COC(=O)c1cc(S)cc(NC(C)=O)c1 + O[N+](=O)[O-] -> COC(=O)c1cc(S)cc(NC(C)=O)c1[N+](=O)[O-] + O: nitration of the aromatic ring with nitric acid; -100
COC(=O)c1cc(S)cc(NC(C)=O)c1 + ClCl -> CC(=O)Nc1cc(S)cc(C(=O)OCCl)c1 + Cl: chlorination of a saturated carbon; -111
COC(=O)c1cc(S)cc(NC(C)=O)c1 + ClCl -> COC(=O)c1cc(S)cc(NC(=O)CCl)c1 + Cl: chlorination of a saturated carbon; -112
COC(=O)c1cc(S)cc(NC(C)=O)c1 + ClCl -> COC(=O)c1cc(S)cc(NC(C)=O)c1Cl + Cl: chlorination of the aromatic ring; -102
COC(=O)c1cc(S)cc(NC(C)=O)c1 + ClCl -> COC(=O)c1cc(S)c(Cl)c(NC(C)=O)c1 + Cl: chlorination of the aromatic ring; -118
COC(=O)c1cc(S)cc(NC(C)=O)c1 + O -> CC(=O)Nc1cc(S)cc(C(=O)O)c1 + CO: hydrolysis of the C(=O)-O bond; 23
COC(=O)c1cc(S)cc(NC(C)=O)c1 + C -> CC(=O)Nc1cc(C)cc(S)c1 + COC=O: exchange of groups with methane; 41
COC(=O)c1cc(SC)cc(-c2ccccc2)c1 + O[N+](=O)[O-] -> COC(=O)c1cc(SC)cc(-c2ccccc2)c1[N+](=O)[O-] + O: nitration of the aromatic ring with nitric acid; -91
COC(=O)c1cc(SC)cc(-c2ccccc2)c1 + OO -> COC(=O)c1cc(-c2ccccc2)cc(S(C)=O)c1 + O: oxidation of the sulfur atom with hydrogen peroxide; -211
COC(=O)c1cc(SC)cc(-c2ccccc2)c1 + ClCl -> COC(=O)c1cc(SC)cc(-c2cccc(Cl)c2)c1 + Cl: chlorination of the aromatic ring; -123
COC(=O)c1cc(SC)cc(-c2ccccc2)c1 + ClCl -> COC(=O)c1cc(-c2ccccc2)cc(SC)c1Cl + Cl: chlorination of the aromatic ring; -91
COC(=O)c1cc(SC)cc(-c2ccccc2)c1 + O[N+](=O)[O-] -> COC(=O)c1cc(SC)cc(-c2ccccc2[N+](=O)[O-])c1 + O: nitration of the aromatic ring with nitric acid; -110
COC(=O)c1cc(SC)cc(-c2ccccc2)c1 + ClCl -> CSc1cc(C(=O)OCCl)cc(-c2ccccc2)c1 + Cl: chlorination of a saturated carbon; -116
COC(=O)c1cc(SC)cc(-c2ccccc2)c1 + O -> CO + CSc1cc(C(=O)O)cc(-c2ccccc2)c1: hydrolysis of the C(=O)-O bond; 21
COC(=O)c1cc(SC)cc(-c2ccccc2)c1 + ClCl -> COC(=O)c1cc(SCCl)cc(-c2ccccc2)c1 + Cl: chlorination of a saturated carbon; -110
COC(=O)c1cc([N+](=O)[O-])cc(C(F)(F)F)c1 + O[N+](=O)[O-] -> COC(=O)c1cc([N+](=O)[O-])cc(C(F)(F)F)c1[N+](=O)[O-] + O: nitration of the aromatic ring with nitric acid; -65
COC(=O)c1cc([N+](=O)[O-])cc(C(F)(F)F)c1 + ClCl -> COC(=O)c1cc([N+](=O)[O-])c(Cl)c(C(F)(F)F)c1 + Cl: chlorination of the aromatic ring; -79
COC(=O)c1cc([N+](=O)[O-])cc(C(F)(F)F)c1 + ClCl -> COC(=O)c1cc([N+](=O)[O-])cc(C(F)(F)F)c1Cl + Cl: chlorination of the aromatic ring; -82
COC(=O)c1cc([N+](=O)[O-])cc(C(F)(F)F)c1 + O -> CO + O=C(O)c1cc([N+](=O)[O-])cc(C(F)(F)F)c1: hydrolysis of the C(=O)-O bond; 24
COC(=O)c1cc([N+](=O)[O-])cc(C(F)(F)F)c1 + 3 [H][H] -> COC(=O)c1cc(N)cc(C(F)(F)F)c1 + 2 O: reduction of the nitro group with hydrogen; -473
COC(=O)c1cc([N+](=O)[O-])cc(C(F)(F)F)c1 + O[N+](=O)[O-] -> COC(=O)c1cc(C(F)(F)F)cc([N+](=O)[O-])c1[N+](=O)[O-] + O: nitration of the aromatic ring with nitric acid; -57
COC(=O)c1cc([N+](=O)[O-])cc(C(F)(F)F)c1 + ClCl -> O=C(OCCl)c1cc([N+](=O)[O-])cc(C(F)(F)F)c1 + Cl: chlorination of a saturated carbon; -114
COC(=O)c1cc([N+](=O)[O-])cc(C(F)(F)F)c1 + C -> COC=O + Cc1cc([N+](=O)[O-])cc(C(F)(F)F)c1: exchange of groups with methane; 32